Enthalpies of isomers (computed, isolated molecules, 298.15 K)

C6H5NOS (±0.008 eV):

isomer,enthalpy above the lowest of these (eV)
C=C/C=C(\S)C(=O)C#N,0.000
C=C/C=C(/S)C(=O)C#N,0.260

C6H6F2N2S (±0.02 eV):

isomer,enthalpy above the lowest of these (eV)
C/C(=C\C(F)F)c1ncns1,0.000
Nc1nsc2c1[C@@H](C(F)F)C2,0.834

C9H17NS (±0.009 eV):

isomer,enthalpy above the lowest of these (eV)
CS[C@@H]1CCC[C@@H](C2CC2)N1,0.000
CS[C@@H]1CCC[C@H](C2CC2)N1,0.021

C7H13NO (±0.018 eV):

isomer,enthalpy above the lowest of these (eV)
C=C/C=C/N(C)COC,0.000
C=CCO/C=C/N(C)C,0.482